Isomers (calculated, gas phase, 298.15 K):

C7H6N2O2 (±0.2 kcal/mol)

isomer: enthalpy above the lowest of these (kcal/mol)
C=C/C=C(\C(N)=O)C(=O)C#N: 0.0
C=C/C=C(/C(N)=O)C(=O)C#N: 2.9

C8H13N5O2S2 (±0.3 kcal/mol)

CS(=O)(=O)[C@H]1NCSC[C@H]1Nc1cncnn1: 0.0
CS(=O)(=O)[C@H]1NCSC[C@@H]1Nc1cncnn1: 0.2

C11H17NO3 (±0.2 kcal/mol)

O=C[C@]12CCNC[C@H]1C[C@@H](C(=O)O)CC2: 0.0
O=C[C@]12CCNC[C@@H]1C[C@H](C(=O)O)CC2: 0.4
O=C[C@]12CCNC[C@H]1C[C@H](C(=O)O)CC2: 0.6
O=C[C@]12CCNC[C@@H]1C[C@@H](C(=O)O)CC2: 0.9

C7H9FO2 (±0.2 kcal/mol)

O=C(/C=C(\O)C1CC1)CF: 0.0
O=C(/C=C(/O)C1CC1)CF: 10.4

C7H12 (±0.3 kcal/mol)

C[C@H]1CC=CCC1: 0.0
CC(C)[C@H]1C=CC1: 27.4
C=C=CC(C)(C)C: 27.5
C#C[C@H](C)CCC: 31.4
C1CC(C2CC2)C1: 32.9

C9H6BrN7O3 (±0.3 kcal/mol)

O=C(N/C=N\c1cccnn1)c1n[nH]c(Br)c1[N+](=O)[O-]: 0.0
O=C(N/C=N/c1cccnn1)c1n[nH]c(Br)c1[N+](=O)[O-]: 2.3

C4H5F3OS (±0.19 kcal/mol)

C[S@](=O)/C=C/C(F)(F)F: 0.0
C[S@](=O)/C=C\C(F)(F)F: 4.9

C10H15N3OS (±0.7 kcal/mol)

O=C(Nc1cc[nH]c1)N[C@H]1CCCCS1: 0.0
CN[C@H](C)O[C@H]1C[C@H]1/C=N/c1nccs1: 56.8